Calculated positions (nm), relaxed molecules. Atoms in the order of the SMILES, hydrogens last

| atom | x (nm) | y (nm) | z (nm) |
| --- | --- | --- | --- |
| C1 | 0.3345 | -0.1128 | -0.2242 |
| S2 | 0.1701 | -0.1465 | -0.2898 |
| C3 | 0.0642 | -0.0596 | -0.1703 |
| C4 | 0.0807 | -0.1084 | -0.0265 |
| C5 | -0.0240 | -0.0485 | 0.0637 |
| C6 | -0.1505 | -0.1069 | 0.0723 |
| C7 | -0.2497 | -0.0512 | 0.1516 |
| C8 | -0.2202 | 0.0642 | 0.2224 |
| N9 | -0.3244 | 0.1241 | 0.3068 |
| O10 | -0.4337 | 0.0695 | 0.3092 |
| O11 | -0.2955 | 0.2251 | 0.3693 |
| C12 | -0.0958 | 0.1249 | 0.2166 |
| C13 | 0.0022 | 0.0676 | 0.1365 |
| C14 | 0.0915 | 0.0882 | -0.1826 |
| O15 | 0.1783 | 0.1467 | -0.1229 |
| O16 | 0.0098 | 0.1480 | -0.2707 |
| H17 | 0.3507 | -0.1628 | -0.1290 |
| H18 | 0.4037 | -0.1536 | -0.2976 |
| H19 | 0.3514 | -0.0060 | -0.2139 |
| H20 | -0.0368 | -0.0795 | -0.2062 |
| H21 | 0.0726 | -0.2171 | -0.0268 |
| H22 | 0.1801 | -0.0815 | 0.0091 |
| H23 | -0.1715 | -0.1974 | 0.0168 |
| H24 | -0.3478 | -0.0953 | 0.1596 |
| H25 | -0.0774 | 0.2146 | 0.2735 |
| H26 | 0.0996 | 0.1139 | 0.1295 |
| H27 | 0.0376 | 0.2403 | -0.2762 |

Bonds of each atom but hydrogen, with their lengths:
C1: S2 0.1802, H17 0.1087, H18 0.1088, H19 0.1086
S2: C1 0.1802, C3 0.1818
C3: S2 0.1818, C4 0.1527, C14 0.1508, H20 0.1090
C4: C3 0.1527, C5 0.1506, H21 0.1090, H22 0.1090
C5: C4 0.1506, C6 0.1396, C13 0.1395
C6: C5 0.1396, C7 0.1387, H23 0.1082
C7: C6 0.1387, C8 0.1386, H24 0.1079
C8: C7 0.1386, N9 0.1469, C12 0.1385
N9: C8 0.1469, O10 0.1222, O11 0.1222
O10: N9 0.1222
O11: N9 0.1222
C12: C8 0.1385, C13 0.1389, H25 0.1078
C13: C5 0.1395, C12 0.1389, H26 0.1081
C14: C3 0.1508, O15 0.1205, O16 0.1342
O15: C14 0.1205
O16: C14 0.1342, H27 0.0966

Double bonds: N9=O10, C14=O15
Aromatic bonds: C5:C6, C5:C13, C6:C7, C7:C8, C8:C12, C12:C13

SMILES: CS[C@@H](Cc1ccc([N+](=O)[O-])cc1)C(=O)O


| atom | x (nm) | y (nm) | z (nm) |
| --- | --- | --- | --- |
| C1 | 0.1594 | -0.1909 | 0.3042 |
| C2 | 0.0937 | -0.1208 | 0.2120 |
| C3 | 0.1601 | -0.0391 | 0.1051 |
| C4 | 0.1285 | -0.0922 | -0.0326 |
| C5 | 0.0628 | -0.0245 | -0.1232 |
| C6 | -0.0055 | 0.0434 | -0.2119 |
| C7 | -0.1557 | 0.0394 | -0.2209 |
| O8 | -0.2144 | 0.1660 | -0.1992 |
| C9 | -0.2037 | 0.2077 | -0.0648 |
| H10 | 0.2676 | -0.1918 | 0.3075 |
| H11 | 0.1069 | -0.2487 | 0.3788 |
| H12 | -0.0147 | -0.1223 | 0.2107 |
| H13 | 0.2682 | -0.0403 | 0.1209 |
| H14 | 0.1267 | 0.0646 | 0.1110 |
| H15 | 0.1611 | -0.1931 | -0.0554 |
| H16 | 0.0463 | 0.1076 | -0.2823 |
| H17 | -0.1948 | -0.0337 | -0.1494 |
| H18 | -0.1862 | 0.0100 | -0.3213 |
| H19 | -0.2557 | 0.3027 | -0.0568 |
| H20 | -0.2505 | 0.1351 | 0.0024 |
| H21 | -0.0995 | 0.2210 | -0.0349 |

Bonds of each atom but hydrogen, with their lengths:
C1: C2 0.1332, H10 0.1083, H11 0.1080
C2: C1 0.1332, C3 0.1500, H12 0.1084
C3: C2 0.1500, C4 0.1509, H13 0.1093, H14 0.1091
C4: C3 0.1509, C5 0.1308, H15 0.1085
C5: C4 0.1308, C6 0.1309
C6: C5 0.1309, C7 0.1505, H16 0.1084
C7: C6 0.1505, O8 0.1412, H17 0.1095, H18 0.1090
O8: C7 0.1412, C9 0.1411
C9: O8 0.1411, H19 0.1086, H20 0.1094, H21 0.1092

Double bonds: C1=C2, C4=C5, C5=C6

SMILES: C=CCC=C=CCOC